Effects of one substituent (calculated, gas phase, 298.15 K, machine-learned potential, ±0.03 eV)

Bond dissociation enthalpy:

| substituent | molecule | product | bond dissociation enthalpy (eV) |
| --- | --- | --- | --- |
| cyclobutyl | NC(Oc1ccccc1)C(=O)NCC1CCC1 | [NH]C(Oc1ccccc1)C(=O)NCC1CCC1 + [H] | 4.439 |
| acetamido | CC(=O)NCNC(=O)C(N)Oc1ccccc1 | CC(=O)NCNC(=O)C([NH])Oc1ccccc1 + [H] | 4.390 |
| H | CNC(=O)C(N)Oc1ccccc1 | CNC(=O)C([NH])Oc1ccccc1 + [H] | 4.371 |
| methyl | CCNC(=O)C(N)Oc1ccccc1 | CCNC(=O)C([NH])Oc1ccccc1 + [H] | 4.366 |
| carbamoyl | NC(=O)CNC(=O)C(N)Oc1ccccc1 | [NH]C(Oc1ccccc1)C(=O)NCC(N)=O + [H] | 4.390 |
| isopropenyl | C=C(C)CNC(=O)C(N)Oc1ccccc1 | C=C(C)CNC(=O)C([NH])Oc1ccccc1 + [H] | 4.366 |

| substituent | molecule | product | bond dissociation enthalpy (eV) |
| --- | --- | --- | --- |
| carboxy | CC(C)c1cccc(CCC(=O)O)c1 | CC(C)c1[c]ccc(CCC(=O)O)c1 + [H] | 4.877 |
| vinyl | C=CCCc1cccc(C(C)C)c1 | C=CCCc1cc[c]c(C(C)C)c1 + [H] | 4.870 |
| methylsulfonyl | CC(C)c1cccc(CCS(C)(=O)=O)c1 | CC(C)c1[c]ccc(CCS(C)(=O)=O)c1 + [H] | 4.887 |
| ethyl | CCCCc1cccc(C(C)C)c1 | CCCCc1cc[c]c(C(C)C)c1 + [H] | 4.869 |
| cyano | CC(C)c1cccc(CCC#N)c1 | CC(C)c1[c]ccc(CCC#N)c1 + [H] | 4.881 |
| phenyl | CC(C)c1cccc(CCc2ccccc2)c1 | CC(C)c1[c]ccc(CCc2ccccc2)c1 + [H] | 4.875 |
| methyl | CCCc1cccc(C(C)C)c1 | CCCc1cc[c]c(C(C)C)c1 + [H] | 4.869 |
| fluoro | CC(C)c1cccc(CCF)c1 | CC(C)c1[c]ccc(CCF)c1 + [H] | 4.870 |
| tert-butyl | CC(C)c1cccc(CCC(C)(C)C)c1 | CC(C)c1[c]ccc(CCC(C)(C)C)c1 + [H] | 4.867 |
| dimethylamino | CC(C)c1cccc(CCN(C)C)c1 | CC(C)c1[c]ccc(CCN(C)C)c1 + [H] | 4.889 |
| mercapto | CC(C)c1cccc(CCS)c1 | CC(C)c1[c]ccc(CCS)c1 + [H] | 4.875 |
| hydroxy | CC(C)c1cccc(CCO)c1 | CC(C)c1[c]ccc(CCO)c1 + [H] | 4.873 |
| benzyl | CC(C)c1cccc(CCCc2ccccc2)c1 | CC(C)c1[c]ccc(CCCc2ccccc2)c1 + [H] | 4.887 |
| methoxycarbonyl | COC(=O)CCc1cccc(C(C)C)c1 | COC(=O)CCc1cc[c]c(C(C)C)c1 + [H] | 4.881 |
| trifluoromethyl | CC(C)c1cccc(CCC(F)(F)F)c1 | CC(C)c1[c]ccc(CCC(F)(F)F)c1 + [H] | 4.872 |
| acetamido | CC(=O)NCCc1cccc(C(C)C)c1 | CC(=O)NCCc1cc[c]c(C(C)C)c1 + [H] | 4.890 |
| ethynyl | C#CCCc1cccc(C(C)C)c1 | C#CCCc1cc[c]c(C(C)C)c1 + [H] | 4.868 |
| cyclopropyl | CC(C)c1cccc(CCC2CC2)c1 | CC(C)c1[c]ccc(CCC2CC2)c1 + [H] | 4.872 |
| chloro | CC(C)c1cccc(CCCl)c1 | CC(C)c1[c]ccc(CCCl)c1 + [H] | 4.871 |
| nitro | CC(C)c1cccc(CC[N+](=O)[O-])c1 | CC(C)c1[c]ccc(CC[N+](=O)[O-])c1 + [H] | 4.880 |

Proton affinity:

| substituent | molecule | product | proton affinity (eV) |
| --- | --- | --- | --- |
| 2-thienyl | N#CCCC(=O)c1cccs1 | N#CCCC(=[OH+])c1cccs1 | 8.833 |
| methoxy | COC(=O)CCC#N | COC(=[OH+])CCC#N | 8.420 |
| H | N#CCCC=O | N#CCCC=[OH+] | 7.864 |
| bromo | N#CCCC(=O)Br | N#CCCC(=[OH+])Br | 7.578 |
| ethyl | CCC(=O)CCC#N | CCC(=[OH+])CCC#N | 8.339 |
| vinyl | C=CC(=O)CCC#N | C=CC(=[OH+])CCC#N | 8.437 |
| acetoxy | CC(=O)OC(=O)CCC#N | CC(=O)OC(=[OH+])CCC#N | 8.468 |
| 2-hydroxyethyl | N#CCCC(=O)CCO | N#CCCC(=[OH+])CCO | 8.742 |